# Calculated enthalpies of isomers (gas phase, 298.15 K, ±1.1 kJ/mol)

## C11H13N3O2

isomer: enthalpy above the lowest of these (kJ/mol)
CC(=O)N[C@H]1C(=O)N[C@H]1c1ccc(N)cc1: 0.0
CC(=O)N[C@H]1C(=O)N[C@@H]1c1ccc(N)cc1: 3.1

## C15H16Si

[SiH3]/C=C\c1cccc(Cc2ccccc2)c1: 4.8
[SiH3]/C=C/c1cccc(Cc2ccccc2)c1: 0.0